**Bond dissociation enthalpy by substituent (computed, isolated molecules, 298.15 K, ±2 kJ/mol)**

{"substituent": "trimethylsilyl", "molecule": "C[Si](C)(C)C(Cc1ccc(N)cc1)C(=O)O", "product": "C[Si](C)(C)C([CH]c1ccc(N)cc1)C(=O)O + [H]", "bond_dissociation_enthalpy_kj_per_mol": 357}
{"substituent": "H", "molecule": "Nc1ccc(CCC(=O)O)cc1", "product": "Nc1ccc([CH]CC(=O)O)cc1 + [H]", "bond_dissociation_enthalpy_kj_per_mol": 366}
{"substituent": "mercapto", "molecule": "Nc1ccc(CC(S)C(=O)O)cc1", "product": "Nc1ccc([CH]C(S)C(=O)O)cc1 + [H]", "bond_dissociation_enthalpy_kj_per_mol": 370}
{"substituent": "carboxymethyl", "molecule": "Nc1ccc(CC(CC(=O)O)C(=O)O)cc1", "product": "Nc1ccc([CH]C(CC(=O)O)C(=O)O)cc1 + [H]", "bond_dissociation_enthalpy_kj_per_mol": 371}
{"substituent": "cyanomethyl", "molecule": "N#CCC(Cc1ccc(N)cc1)C(=O)O", "product": "N#CCC([CH]c1ccc(N)cc1)C(=O)O + [H]", "bond_dissociation_enthalpy_kj_per_mol": 373}
{"substituent": "trifluoromethyl", "molecule": "Nc1ccc(CC(C(=O)O)C(F)(F)F)cc1", "product": "Nc1ccc([CH]C(C(=O)O)C(F)(F)F)cc1 + [H]", "bond_dissociation_enthalpy_kj_per_mol": 383}

{"substituent": "H", "molecule": "3-fluoropyridine (Fc1cccnc1)", "product": "Fc1c[c]cnc1 + [H]", "bond_dissociation_enthalpy_kj_per_mol": 473}
{"substituent": "dimethylphosphino", "molecule": "CP(C)c1ncccc1F", "product": "CP(C)c1nc[c]cc1F + [H]", "bond_dissociation_enthalpy_kj_per_mol": 474}
{"substituent": "tert-butyl", "molecule": "CC(C)(C)c1ncccc1F", "product": "CC(C)(C)c1nc[c]cc1F + [H]", "bond_dissociation_enthalpy_kj_per_mol": 474}
{"substituent": "acetyl", "molecule": "CC(=O)c1ncccc1F", "product": "CC(=O)c1nc[c]cc1F + [H]", "bond_dissociation_enthalpy_kj_per_mol": 474}
{"substituent": "methyl", "molecule": "Cc1ncccc1F", "product": "Cc1nc[c]cc1F + [H]", "bond_dissociation_enthalpy_kj_per_mol": 474}
{"substituent": "fluoromethyl", "molecule": "FCc1ncccc1F", "product": "FCc1nc[c]cc1F + [H]", "bond_dissociation_enthalpy_kj_per_mol": 475}
{"substituent": "isopropenyl", "molecule": "C=C(C)c1ncccc1F", "product": "C=C(C)c1nc[c]cc1F + [H]", "bond_dissociation_enthalpy_kj_per_mol": 475}
{"substituent": "formyl", "molecule": "O=Cc1ncccc1F", "product": "O=Cc1nc[c]cc1F + [H]", "bond_dissociation_enthalpy_kj_per_mol": 475}
{"substituent": "4-methylphenyl", "molecule": "Cc1ccc(-c2ncccc2F)cc1", "product": "Cc1ccc(-c2nc[c]cc2F)cc1 + [H]", "bond_dissociation_enthalpy_kj_per_mol": 475}
{"substituent": "ethynyl", "molecule": "C#Cc1ncccc1F", "product": "C#Cc1nc[c]cc1F + [H]", "bond_dissociation_enthalpy_kj_per_mol": 475}
{"substituent": "methylsulfinyl", "molecule": "CS(=O)c1ncccc1F", "product": "CS(=O)c1nc[c]cc1F + [H]", "bond_dissociation_enthalpy_kj_per_mol": 476}
{"substituent": "trifluoromethyl", "molecule": "Fc1cccnc1C(F)(F)F", "product": "Fc1c[c]cnc1C(F)(F)F + [H]", "bond_dissociation_enthalpy_kj_per_mol": 476}
{"substituent": "phosphono", "molecule": "O=P(O)(O)c1ncccc1F", "product": "O=P(O)(O)c1nc[c]cc1F + [H]", "bond_dissociation_enthalpy_kj_per_mol": 477}
{"substituent": "carboxy", "molecule": "O=C(O)c1ncccc1F", "product": "O=C(O)c1nc[c]cc1F + [H]", "bond_dissociation_enthalpy_kj_per_mol": 478}
{"substituent": "amino", "molecule": "Nc1ncccc1F", "product": "Nc1nc[c]cc1F + [H]", "bond_dissociation_enthalpy_kj_per_mol": 479}
{"substituent": "phosphonooxy", "molecule": "O=P(O)(O)Oc1ncccc1F", "product": "O=P(O)(O)Oc1nc[c]cc1F + [H]", "bond_dissociation_enthalpy_kj_per_mol": 483}

{"substituent": "bromo", "molecule": "CCCC(Br)CO", "product": "CC[CH]C(Br)CO + [H]", "bond_dissociation_enthalpy_kj_per_mol": 402}
{"substituent": "methylthio", "molecule": "CCCC(CO)SC", "product": "CC[CH]C(CO)SC + [H]", "bond_dissociation_enthalpy_kj_per_mol": 407}
{"substituent": "aminomethyl", "molecule": "CCCC(CN)CO", "product": "CC[CH]C(CN)CO + [H]", "bond_dissociation_enthalpy_kj_per_mol": 412}
{"substituent": "H", "molecule": "CCCCCO", "product": "CC[CH]CCO + [H]", "bond_dissociation_enthalpy_kj_per_mol": 412}
{"substituent": "2-oxopropyl", "molecule": "CCCC(CO)CC(C)=O", "product": "CC[CH]C(CO)CC(C)=O + [H]", "bond_dissociation_enthalpy_kj_per_mol": 413}
{"substituent": "4-aminophenyl", "molecule": "CCCC(CO)c1ccc(N)cc1", "product": "CC[CH]C(CO)c1ccc(N)cc1 + [H]", "bond_dissociation_enthalpy_kj_per_mol": 414}
{"substituent": "isopropenyl", "molecule": "C=C(C)C(CO)CCC", "product": "C=C(C)C([CH]CC)CO + [H]", "bond_dissociation_enthalpy_kj_per_mol": 415}
{"substituent": "amino", "molecule": "CCCC(N)CO", "product": "CC[CH]C(N)CO + [H]", "bond_dissociation_enthalpy_kj_per_mol": 415}